# Geometry (calculated, isolated molecules, Å, at the energy minimum)

24
C9H11BO2S
C 0.86 -0.06 -0.65
H 1.58 2.57 -1.21
C -3.04 -2.04 1.53
S -1.37 -0.13 1.88
C 0.12 2.21 0.40
H -2.23 -2.78 -0.39
C -2.72 -1.04 2.40
O 1.63 -1.20 -2.78
H -0.70 2.21 -0.31
H 2.20 2.97 0.46
H -3.86 -2.72 1.67
H -3.21 -0.78 3.33
C -0.16 -0.95 -0.55
H 1.48 0.74 1.29
C 1.50 2.41 -0.14
H -0.22 -1.71 -1.32
C -2.16 -2.06 0.41
C 1.07 1.04 0.33
O 3.10 0.36 -1.85
C -1.19 -1.09 0.45
H 3.18 0.99 -1.13
H 2.35 -1.27 -3.40
B 1.90 -0.29 -1.80
H -0.12 2.62 1.37
SMILES: OB(O)/C(=C/c1cccs1)C1CC1

27
C11H14O2
C -0.71 -0.75 0.31
H -1.88 -0.93 2.13
H 1.75 0.10 1.18
C -0.05 -2.10 0.57
O -2.83 1.21 0.41
H -2.78 2.56 2.23
C 0.74 1.76 -2.16
C 1.96 2.07 -1.57
H -1.56 -0.90 -0.36
H -1.07 0.63 -2.00
C 2.32 1.47 -0.36
H 0.89 -3.74 -0.50
H -0.35 -2.89 -1.43
H -0.78 -2.76 1.05
H 0.46 2.23 -3.09
C -0.12 0.85 -1.54
H 0.77 -1.98 1.28
C 1.45 0.56 0.24
C -1.27 -0.18 1.62
H -0.47 0.10 2.30
O -2.16 1.85 2.45
C 0.23 0.24 -0.34
C 0.46 -2.76 -0.71
H 1.23 -2.14 -1.18
C -2.16 1.01 1.39
H 2.64 2.77 -2.04
H 3.27 1.70 0.10
SMILES: CC[C@@H](CC(=O)O)c1ccccc1

28
C13H13NO
H 2.79 -2.69 2.21
C -0.36 -0.97 0.80
C -0.40 -1.55 2.05
C -2.45 2.01 -1.24
H -0.11 -0.55 -1.82
C 0.71 -2.77 3.86
C 0.94 1.18 -1.11
H -1.45 2.17 0.61
H 1.86 1.49 -0.62
C 0.05 2.10 -1.48
H -1.24 -0.48 0.40
H 0.28 3.14 -1.25
H 2.03 -0.24 -2.82
C 1.94 -1.62 0.55
H -3.42 1.99 -1.72
O 1.93 -0.80 -2.05
C 0.82 -0.31 -1.30
H 2.84 -1.65 -0.05
C 0.81 -1.00 0.04
N 0.69 -3.25 4.92
H -1.30 0.89 -2.63
C -2.39 2.15 0.09
H -3.29 2.24 0.67
C 1.92 -2.21 1.81
C 0.74 -2.17 2.56
H -1.30 -1.53 2.64
H -1.38 2.59 -2.97
C -1.27 1.87 -2.15
SMILES: C=CC/C=C\[C@@H](O)c1ccc(C#N)cc1

25
C6H16N2O
H -2.76 -0.16 -0.36
H 1.00 0.59 -2.05
H 0.34 1.95 -0.59
H -0.89 1.76 2.18
C -0.32 0.89 1.83
H -2.87 0.97 1.00
H 2.89 0.17 -0.24
H -0.13 -1.53 0.84
H -0.44 0.09 2.56
C -0.69 1.61 -0.52
H 0.74 1.16 1.79
H 1.83 -2.54 0.30
H -1.30 2.45 -0.19
H -1.04 1.33 -1.52
H 0.97 -0.96 -2.59
H -0.75 -1.31 -0.78
C 1.28 -0.81 -0.59
H -2.47 -0.73 1.29
N 1.43 -0.32 -1.95
C -2.32 0.11 0.60
H 2.67 -2.20 -1.06
O 2.07 0.04 0.24
C -0.83 0.45 0.46
C -0.14 -0.84 -0.01
N 1.75 -2.17 -0.64
SMILES: CC(C)(C)CC(N)(N)O

19
C4H9NO3S2
O 1.12 -1.68 1.04
H 1.13 2.17 0.01
H -1.70 -1.69 -0.30
C 0.42 1.35 0.20
H -1.24 2.70 -0.05
C -0.88 1.97 0.67
H 1.94 1.17 -1.93
S -1.57 -0.74 1.90
H 1.16 -0.33 -2.48
C 1.41 0.27 -1.61
H -1.46 -2.92 0.97
C -1.18 -1.93 0.62
H 0.84 0.71 0.98
N 0.28 -2.06 0.25
H -0.72 2.48 1.62
O 0.50 -2.61 -0.81
S -2.28 0.83 0.84
H 2.06 -0.30 -0.95
O 0.19 0.61 -0.97
SMILES: COCCSSC[N+](=O)[O-]

20
C6H11NO2
H 2.86 -2.04 -2.35
H -1.94 -0.23 0.47
H 2.61 -1.33 -0.73
H 2.35 -0.34 -2.14
C -1.19 1.66 1.19
H -1.87 1.01 -0.76
H -2.16 2.13 1.35
O 1.04 0.65 -0.21
H -0.58 1.87 3.25
C -0.01 0.08 -0.40
C -0.66 1.09 2.50
H -1.34 0.32 2.88
H -0.51 2.44 0.82
O 0.49 -2.81 -2.42
N -0.13 -1.09 -1.13
H -1.05 -1.48 -1.23
H 0.32 0.65 2.36
C 0.84 -1.83 -1.81
C -1.34 0.60 0.11
C 2.26 -1.36 -1.76
SMILES: CCCC(=O)NC(C)=O